Computed reaction energies (isolated molecules, 298.15 K, machine-learned potential, ±3 kJ/mol):

reaction: type, heat of reaction (kJ/mol), Gibbs energy of reaction (kJ/mol)
COc1nc(C(F)(F)F)co1 + ClCl (chlorine) = COc1nc(C(F)(F)F)c(Cl)o1 + Cl (hydrogen chloride): chlorination of the aromatic ring, -92.6, -90.4
COc1nc(C(F)(F)F)co1 + ClCl (chlorine) = FC(F)(F)c1coc(OCCl)n1 + Cl (hydrogen chloride): chlorination of a saturated carbon, -113.5, -110.3
C[Si](C)(C)CC=S + ClCl (chlorine) = C[Si](C)(C)C(Cl)C=S + Cl (hydrogen chloride): chlorination of a saturated carbon, -112.5, -109.9
C[Si](C)(C)CC=S + C (methane) = C=S + CC[Si](C)(C)C: exchange of groups with methane, 54.0, 47.1
CCc1c[nH]c(Cl)n1 + ClCl (chlorine) = CCc1nc(Cl)[nH]c1Cl + Cl (hydrogen chloride): chlorination of the aromatic ring, -109.4, -107.8
CCc1c[nH]c(Cl)n1 + C (methane) = CC (ethane) + Cc1c[nH]c(Cl)n1: exchange of groups with methane, 10.9, 7.5
CC#CC1NC1C1CCC1 + [H][H] (hydrogen) = CC#CC1NC1C(C)CC: opening of the four-membered ring with hydrogen, -147.0, -117.3
CC#CC1NC1C1CCC1 + ClCl (chlorine) = CC#CC1NC1C1CC(Cl)C1 + Cl (hydrogen chloride): chlorination of a saturated carbon, -135.0, -131.7
CN(C)c1nc(-c2ccccc2)co1 + ClCl (chlorine) = CN(C)c1nc(-c2ccccc2Cl)co1 + Cl (hydrogen chloride): chlorination of the aromatic ring, -120.6, -116.9
CN(C)c1nc(-c2ccccc2)co1 + O[N+](=O)[O-] (nitric acid) = CN(C)c1nc(-c2ccccc2)c([N+](=O)[O-])o1 + O (water): nitration of the aromatic ring with nitric acid, -102.9, -97.8
CC(CBr)OC(=O)CC(=O)O + CN (methylamine) = CNC(=O)CC(=O)OC(C)CBr + O (water): condensation of the acid with methylamine, -38.1, -34.4
CC(CBr)OC(=O)CC(=O)O + C (methane) = CCBr (bromoethane) + CCOC(=O)CC(=O)O: exchange of groups with methane, 20.8, 11.3
COc1cc(C(N)=O)no1 + O (water) = COc1cc(C(=O)O)no1 + N (ammonia): hydrolysis of the C(=O)-N bond, 21.7, 23.5
COc1cc(C(N)=O)no1 + ClCl (chlorine) = COc1onc(C(N)=O)c1Cl + Cl (hydrogen chloride): chlorination of the aromatic ring, -85.6, -85.0
O=C(CCF)CC(O)B(O)O + ClCl (chlorine) = O=C(CC(O)B(O)O)C(Cl)CF + Cl (hydrogen chloride): chlorination of a saturated carbon, -105.0, -101.5
O=C(CCF)CC(O)B(O)O + CN (methylamine) = CN=C(CCF)CC(O)B(O)O + O (water): imine formation with methylamine, -10.0, -3.1